Computed conformers (isolated molecules, atoms numbered as in the SMILES, hydrogens last, ±0.4 kJ/mol):

C=C[C@H](CCl)N/C=C\CC

conformer	shape	relative energy (kJ/mol)
1	C1-C2-C3-C4 -111°; C2-C3-C4-Cl5 179°; C2-C3-N6-C7 -66°; C3-N6-C7-C8 -149°; C7-C8-C9-C10 108°	0.0
2	C1-C2-C3-C4 -118°; C2-C3-C4-Cl5 -64°; C2-C3-N6-C7 -64°; C3-N6-C7-C8 147°; C7-C8-C9-C10 87°	1.8
3	C1-C2-C3-C4 -4°; C2-C3-C4-Cl5 -69°; C2-C3-N6-C7 -166°; C3-N6-C7-C8 -139°; C7-C8-C9-C10 -92°	3.4
4	C1-C2-C3-C4 128°; C2-C3-C4-Cl5 62°; C2-C3-N6-C7 -81°; C3-N6-C7-C8 146°; C7-C8-C9-C10 -134°	4.9

C=C[C@H](CCl)N/C=C\CC#N

conformer	shape	relative energy (kJ/mol)
1	C1-C2-C3-C4 -112°; C2-C3-C4-Cl5 180°; C2-C3-N6-C7 -60°; C3-N6-C7-C8 -160°; C7-C8-C9-C10 61°	0.0
2	C1-C2-C3-C4 138°; C2-C3-C4-Cl5 -65°; C2-C3-N6-C7 -166°; C3-N6-C7-C8 -146°; C7-C8-C9-C10 -65°	1.9
3	C1-C2-C3-C4 104°; C2-C3-C4-Cl5 175°; C2-C3-N6-C7 -69°; C3-N6-C7-C8 -165°; C7-C8-C9-C10 61°	2.5
4	C1-C2-C3-C4 -112°; C2-C3-C4-Cl5 179°; C2-C3-N6-C7 -64°; C3-N6-C7-C8 -155°; C7-C8-C9-C10 -124°	3.7
5	C1-C2-C3-C4 -119°; C2-C3-C4-Cl5 -64°; C2-C3-N6-C7 -63°; C3-N6-C7-C8 154°; C7-C8-C9-C10 -124°	5.7

C=C[C@H](CCl)N/C=C/CC(=O)O

conformer	shape	relative energy (kJ/mol)
1	C1-C2-C3-C4 -99°; C2-C3-C4-Cl5 180°; C2-C3-N6-C7 -77°; C3-N6-C7-C8 14°; C7-C8-C9-C10 115°	0.0
2	C1-C2-C3-C4 -112°; C2-C3-C4-Cl5 178°; C2-C3-N6-C7 -65°; C3-N6-C7-C8 -145°; C7-C8-C9-C10 -129°	1.3
3	C1-C2-C3-C4 -3°; C2-C3-C4-Cl5 -69°; C2-C3-N6-C7 -167°; C3-N6-C7-C8 20°; C7-C8-C9-C10 125°	1.6
4	C1-C2-C3-C4 -120°; C2-C3-C4-Cl5 74°; C2-C3-N6-C7 -154°; C3-N6-C7-C8 -13°; C7-C8-C9-C10 -126°	3.4
5	C1-C2-C3-C4 -118°; C2-C3-C4-Cl5 -64°; C2-C3-N6-C7 -61°; C3-N6-C7-C8 146°; C7-C8-C9-C10 129°	4.0

C=C[C@H](CCl)N/C=C\CC(=O)O

conformer	shape	relative energy (kJ/mol)
1	C1-C2-C3-C4 -110°; C2-C3-C4-Cl5 68°; C2-C3-N6-C7 -166°; C3-N6-C7-C8 -163°; C7-C8-C9-C10 71°; hydrogen bond N6-H···O11 2.10 Å	0.0
2	C1-C2-C3-C4 -113°; C2-C3-C4-Cl5 179°; C2-C3-N6-C7 -65°; C3-N6-C7-C8 -150°; C7-C8-C9-C10 171°	2.0
3	C1-C2-C3-C4 -103°; C2-C3-C4-Cl5 177°; C2-C3-N6-C7 66°; C3-N6-C7-C8 170°; C7-C8-C9-C10 -71°; hydrogen bond N6-H···O11 2.10 Å	5.3
4	C1-C2-C3-C4 -113°; C2-C3-C4-Cl5 179°; C2-C3-N6-C7 -68°; C3-N6-C7-C8 -177°; C7-C8-C9-C10 -78°	7.3